**Tautomers, calculated (isolated molecules, 298.15 K, from a machine-learned potential, ±0.4 kcal/mol)**

| tautomer A | tautomer B | ΔH (A to B) (kcal/mol) | ΔG (A to B) (kcal/mol) |
| --- | --- | --- | --- |
| NCc1ncc(S)cn1 | NCC1=NCC(=S)C=N1 | 25.8 | 26.6 |